Computed conformers (isolated molecules, atoms numbered as in the SMILES, hydrogens last, machine-learned potential, ±0.004 eV)

COC(=O)N1CC[C@H](C(F)(F)F)CC1=O

conformer: shape | energy above the lowest (eV)
1: C1-O2-C3-O4 -6°; O2-C3-N5-C6 165°; C7-C8-C9-F10 -60° | 0.000
2: C1-O2-C3-O4 0°; O2-C3-N5-C6 -176°; C7-C8-C9-F10 -61° | 0.031
3: C1-O2-C3-O4 -1°; O2-C3-N5-C6 173°; C7-C8-C9-F10 -65° | 0.060
4: C1-O2-C3-O4 -2°; O2-C3-N5-C6 -14°; C7-C8-C9-F10 61° | 0.095
5: C1-O2-C3-O4 1°; O2-C3-N5-C6 13°; C7-C8-C9-F10 179° | 0.136

COC(=O)N1CC[C@H](C2CC2)CC1=O

1: C1-O2-C3-O4 -6°; O2-C3-N5-C6 165°; C7-C8-C9-C10 86° | 0.000
2: C1-O2-C3-O4 5°; O2-C3-N5-C6 -165°; C7-C8-C9-C10 81° | 0.031
3: C1-O2-C3-O4 -6°; O2-C3-N5-C6 165°; C7-C8-C9-C10 -41° | 0.067
4: C1-O2-C3-O4 -2°; O2-C3-N5-C6 172°; C7-C8-C9-C10 84° | 0.071
5: C1-O2-C3-O4 1°; O2-C3-N5-C6 15°; C7-C8-C9-C10 151° | 0.124

COC(=O)N1CC[C@H](CN)CC1=O

1: C1-O2-C3-O4 -6°; O2-C3-N5-C6 164°; C7-C8-C9-N10 64°; C8-C9-N10-H24 -171° | 0.000
2: C1-O2-C3-O4 -5°; O2-C3-N5-C6 166°; C7-C8-C9-N10 177°; C8-C9-N10-H24 74° | 0.021
3: C1-O2-C3-O4 -6°; O2-C3-N5-C6 165°; C7-C8-C9-N10 64°; C8-C9-N10-H24 58° | 0.023
4: C1-O2-C3-O4 -6°; O2-C3-N5-C6 165°; C7-C8-C9-N10 178°; C8-C9-N10-H24 62° | 0.025
5: C1-O2-C3-O4 3°; O2-C3-N5-C6 -170°; C7-C8-C9-N10 175°; C8-C9-N10-H24 173° | 0.068

COC(=O)N1CC[C@H](Cc2ccccc2)CC1=O

1: C1-O2-C3-O4 -6°; O2-C3-N5-C6 164°; C7-C8-C9-C10 62°; C8-C9-C10-C11 -106° | 0.000
2: C1-O2-C3-O4 -5°; O2-C3-N5-C6 165°; C7-C8-C9-C10 176°; C8-C9-C10-C11 -74° | 0.013
3: C1-O2-C3-O4 -6°; O2-C3-N5-C6 165°; C7-C8-C9-C10 -62°; C8-C9-C10-C11 -91° | 0.024
4: C1-O2-C3-O4 -6°; O2-C3-N5-C6 165°; C7-C8-C9-C10 -59°; C8-C9-C10-C11 -90° | 0.024
5: C1-O2-C3-O4 -1°; O2-C3-N5-C6 179°; C7-C8-C9-C10 176°; C8-C9-C10-C11 -82° | 0.037

COC(=O)N1CC[C@H](N)CC1=O

1: C1-O2-C3-O4 5°; O2-C3-N5-C6 -166°; C7-C8-N9-H21 -176° | 0.000
2: C1-O2-C3-O4 -5°; O2-C3-N5-C6 166°; C7-C8-N9-H21 65° | 0.007
3: C1-O2-C3-O4 -5°; O2-C3-N5-C6 166°; C7-C8-N9-H21 179° | 0.025
4: C1-O2-C3-O4 -2°; O2-C3-N5-C6 174°; C7-C8-N9-H21 68° | 0.057
5: C1-O2-C3-O4 5°; O2-C3-N5-C6 -165°; C7-C8-N9-H21 53° | 0.066

COC(=O)N1CC[C@H](S)CC1=O

1: C1-O2-C3-O4 -5°; O2-C3-N5-C6 166°; C7-C8-S9-H21 -62° | 0.000
2: C1-O2-C3-O4 -5°; O2-C3-N5-C6 166°; C7-C8-S9-H21 -179° | 0.006
3: C1-O2-C3-O4 -6°; O2-C3-N5-C6 165°; C7-C8-S9-H21 63° | 0.010
4: C1-O2-C3-O4 5°; O2-C3-N5-C6 -165°; C7-C8-S9-H21 -77° | 0.022
5: C1-O2-C3-O4 5°; O2-C3-N5-C6 -166°; C7-C8-S9-H21 -176° | 0.027